## Reaction enthalpies from bond strengths (computed, gas phase, 298.15 K, bond dissociation enthalpies in kcal/mol, from a machine-learned potential, ±0.5 kcal/mol)

CCc1ccc(C(=O)OC)o1 + chloromethane, CCl → methane, C + CCc1cc(Cl)c(C(=O)OC)o1: ΔH -0.8 kcal/mol
  broken: H-C in CCc1ccc(C(=O)OC)o1 120.5, C-Cl in chloromethane, CCl 83.6
  formed: H-C in methane, C 104.7, C-Cl in CCc1cc(Cl)c(C(=O)OC)o1 100.2

CCc1ccc(C)o1 + chlorine, ClCl → chloromethane, CCl + Cc1ccc(CCl)o1: ΔH -19.0 kcal/mol
  broken: C-C in CCc1ccc(C)o1 74.0, Cl-Cl in chlorine, ClCl 57.8
  formed: C-Cl in chloromethane, CCl 83.6, C-Cl in Cc1ccc(CCl)o1 67.2

CCc1ccc(CN)o1 + hydrogen sulfide, S → NCc1ccc(S)o1 + ethane, CC: ΔH 6.5 kcal/mol
  broken: C-C in CCc1ccc(CN)o1 111.5, S-H in hydrogen sulfide, S 90.9
  formed: C-S in NCc1ccc(S)o1 94.9, C-H in ethane, CC 101.0